# Calculated geometry (isolated molecules, Å, at the energy minimum)

23
C7H11NO4
H 0.946 0.309 3.372
H 2.039 -0.710 -0.701
O -1.202 1.201 -1.528
H -1.984 0.074 -3.083
H 0.627 -1.141 1.360
C 1.836 0.087 0.012
C -2.298 0.632 -2.204
H -2.940 1.456 -2.507
H 3.595 -0.564 2.014
C 1.667 0.387 2.573
H 2.075 1.377 2.424
H 2.734 0.702 0.095
H -4.550 -1.436 -1.350
H 0.497 1.730 -0.064
O -2.862 -0.473 -0.131
H 2.481 -1.648 2.960
O -4.085 -0.867 -1.975
C 2.584 -0.781 2.327
C -3.079 -0.288 -1.295
C -0.183 0.321 -1.314
C 1.481 -0.477 1.359
N 0.774 0.898 -0.555
O -0.154 -0.790 -1.786
SMILES: O=C(O)COC(=O)NCC1CC1

16
C4H6FNO4
H 0.175 3.992 -0.604
H -1.542 1.080 -1.286
O 0.054 -0.238 -1.144
C 0.227 -2.369 1.689
H -0.317 1.130 -2.572
F 1.204 -1.843 2.520
N 0.307 -1.827 0.387
H -0.740 -2.122 2.114
C -0.321 -0.652 0.090
O 1.181 2.000 -0.052
C 0.239 2.134 -0.778
O -1.126 -0.086 0.782
O -0.322 3.318 -1.084
H 0.390 -3.443 1.652
H 1.070 -2.093 -0.210
C -0.478 1.019 -1.503
SMILES: O=C(O)COC(=O)NCF